Computed isomers (gas phase, 298.15 K)

C8H12N2O2S (±0.6 kcal/mol)

isomer: relative enthalpy (kcal/mol)
CN(C)c1ccncc1S(C)(=O)=O: 9.1
CN(C)c1cccc(S(C)(=O)=O)n1: 0.0

C9H13NO2 (±0.2 kcal/mol)

COC[C@H]1C=C[C@@H](C(N)=O)C=C1: 0.0
COC[C@H]1C=C[C@H](C(N)=O)C=C1: 2.4

C9H14O4 (±0.2 kcal/mol)

COC(=O)[C@@H]1C[C@H](CO)CCC1=O: 0.0
COC(=O)[C@@H]1C[C@@H](CO)CCC1=O: 0.5

C16H21F2N3O2S (±0.3 kcal/mol)

C[C@@H]1SC[C@@H](C#N)[C@](C)([N+](=O)[O-])[C@H]1C#CN1CCC(C(F)F)CC1: 1.4
C[C@@H]1SC[C@@H](C#N)[C@@](C)([N+](=O)[O-])[C@H]1C#CN1CCC(C(F)F)CC1: 0.4
C[C@@H]1SC[C@@H](C#N)[C@@](C)([N+](=O)[O-])[C@@H]1C#CN1CCC(C(F)F)CC1: 0.0
C[C@@H]1SC[C@@H](C#N)[C@](C)([N+](=O)[O-])[C@@H]1C#CN1CCC(C(F)F)CC1: 4.4

C4H10BNO2 (±0.18 kcal/mol)

CC[C@@H]1C[N@]1B(O)O: 0.0
CC[C@@H]1C[N@@]1B(O)O: 0.0

C6H13NO2 (±0.19 kcal/mol)

CC/C(CCCO)=N/O: 0.0
CC/C(CCCO)=N\O: 0.9

C7H7N3 (±0.5 kcal/mol)

Cc1cnc2[nH]ncc2c1: 0.0
C#Cc1ncc(CN)cn1: 42.8

C9H8ClNO2 (±0.2 kcal/mol)

C/C(=C\c1ccc(Cl)cc1)[N+](=O)[O-]: 0.0
C/C(=C/c1ccc(Cl)cc1)[N+](=O)[O-]: 3.3